Calculated effects of one substituent (isolated molecules, 298.15 K, ±2 kJ/mol)

Bond dissociation enthalpy:

substituent	molecule	product	bond dissociation enthalpy (kJ/mol)
2-hydroxyethyl	OCCc1ccc(F)cc1	OCCc1[c]cc(F)cc1 + [H]	473
tert-butyl	CC(C)(C)c1ccc(F)cc1	CC(C)(C)c1[c]cc(F)cc1 + [H]	467
acetoxy	CC(=O)Oc1ccc(F)cc1	CC(=O)Oc1[c]cc(F)cc1 + [H]	476
H	fluorobenzene, Fc1ccccc1	Fc1c[c]ccc1 + [H]	473
aminomethyl	NCc1ccc(F)cc1	NCc1[c]cc(F)cc1 + [H]	472
carboxy	O=C(O)c1ccc(F)cc1	O=C(O)c1[c]cc(F)cc1 + [H]	478
4-fluorophenyl	Fc1ccc(-c2ccc(F)cc2)cc1	Fc1c[c]c(-c2ccc(F)cc2)cc1 + [H]	472
trimethylsilyl	C[Si](C)(C)c1ccc(F)cc1	C[Si](C)(C)c1[c]cc(F)cc1 + [H]	465
isopropenyl	C=C(C)c1ccc(F)cc1	C=C(C)c1[c]cc(F)cc1 + [H]	468
ethynyl	(4-fluorophenyl)acetylene, C#Cc1ccc(F)cc1	C#Cc1[c]cc(F)cc1 + [H]	478
propynyl	CC#Cc1ccc(F)cc1	CC#Cc1[c]cc(F)cc1 + [H]	477
hydroxymethyl	OCc1ccc(F)cc1	OCc1[c]cc(F)cc1 + [H]	469
methyl	Cc1ccc(F)cc1	Cc1[c]cc(F)cc1 + [H]	472
allyl	C=CCc1ccc(F)cc1	C=CCc1[c]cc(F)cc1 + [H]	473
isopropyl	CC(C)c1ccc(F)cc1	CC(C)c1[c]cc(F)cc1 + [H]	470
methylthio	CSc1ccc(F)cc1	CSc1[c]cc(F)cc1 + [H]	468
acetamido	CC(=O)Nc1ccc(F)cc1	CC(=O)Nc1[c]cc(F)cc1 + [H]	474
bromo	Fc1ccc(Br)cc1	Fc1c[c]c(Br)cc1 + [H]	478
cyano	N#Cc1ccc(F)cc1	N#Cc1[c]cc(F)cc1 + [H]	481
mercapto	Fc1ccc(S)cc1	Fc1c[c]c(S)cc1 + [H]	473

Deprotonation enthalpy:

substituent	molecule	product	deprotonation enthalpy (kJ/mol)
cyclopropyl	OC(CBr)CC1CC1	[O-]C(CBr)CC1CC1	1513
dimethylphosphoryl	CP(C)(=O)CC(O)CBr	CP(C)(=O)CC([O-])CBr	1488
nitro	O=[N+]([O-])CC(O)CBr	O=[N+]([O-])CC([O-])CBr	1462
chloro	OC(CCl)CBr	[O-]C(CCl)CBr	1494
carbamoyl	NC(=O)CC(O)CBr	NC(=O)CC([O-])CBr	1464
bromo	OC(CBr)CBr	[O-]C(CBr)CBr	1490
amino	NCC(O)CBr	NCC([O-])CBr	1503
isopropyl	CC(C)CC(O)CBr	CC(C)CC([O-])CBr	1508
benzyl	OC(CBr)CCc1ccccc1	[O-]C(CBr)CCc1ccccc1	1499
dimethoxyphosphoryl	COP(=O)(CC(O)CBr)OC	COP(=O)(CC([O-])CBr)OC	1511
aminomethyl	NCCC(O)CBr	NCCC([O-])CBr	1520
acetoxy	CC(=O)OCC(O)CBr	CC(=O)OCC([O-])CBr	1499
dimethylamino	CN(C)CC(O)CBr	CN(C)CC([O-])CBr	1514
vinyl	C=CCC(O)CBr	C=CCC([O-])CBr	1506
ethynyl	C#CCC(O)CBr	C#CCC([O-])CBr	1504
methyl	CCC(O)CBr	CCC([O-])CBr	1517
methylperoxy	COOCC(O)CBr	COOCC([O-])CBr	1513
hydroxy	OCC(O)CBr	[O-]C(CO)CBr	1492
phenyl	OC(CBr)Cc1ccccc1	[O-]C(CBr)Cc1ccccc1	1499
fluoro	OC(CF)CBr	[O-]C(CF)CBr	1502